## Electron affinities of radicals (computed, gas phase, 298.15 K, ±1.8 kJ/mol)

radical	anion	electron affinity (kJ/mol)
NN=C[CH]C(=O)O	NN=C[CH-]C(=O)O	205.1
NN=CCC([O])=O	NN=CCC(=O)[O-]	375.9